# Reaction energies, calculated (isolated molecules, 298.15 K, machine-learned potential, ±4 kJ/mol)

| reaction | ΔH (kJ/mol) | Gibbs energy of reaction (kJ/mol) |
| --- | --- | --- |
| CS(=O)(=O)C1CC(=O)N(F)C1 + ClCl → O=C1CC(S(=O)(=O)CCl)CN1F + Cl | -94.0 | -91.0 |
| CS(=O)(=O)C1CC(=O)N(F)C1 + ClCl → CS(=O)(=O)C1(Cl)CC(=O)N(F)C1 + Cl | -106.2 | -102.7 |
| NCN(Cn1nnc2c(C=O)cccc21)C1CCC(C(=O)O)C1 + CO → COC(O)c1cccc2c1nnn2CN(CN)C1CCC(C(=O)O)C1 | -40.3 | 13.2 |
| NCN(Cn1nnc2c(C=O)cccc21)C1CCC(C(=O)O)C1 + O[N+](=O)[O-] → NCN(Cn1nnc2c(C=O)c([N+](=O)[O-])ccc21)C1CCC(C(=O)O)C1 + O | -88.8 | -83.6 |
| NCN(Cn1nnc2c(C=O)cccc21)C1CCC(C(=O)O)C1 + CN → CN=Cc1cccc2c1nnn2CN(CN)C1CCC(C(=O)O)C1 + O | -17.9 | -14.1 |
| NCN(Cn1nnc2c(C=O)cccc21)C1CCC(C(=O)O)C1 + OO → NCN(Cn1nnc2c(C(=O)O)cccc21)C1CCC(C(=O)O)C1 + O | -364.5 | -356.7 |
| NCN(Cn1nnc2c(C=O)cccc21)C1CCC(C(=O)O)C1 + O → NCN(Cn1nnc2c(C(O)O)cccc21)C1CCC(C(=O)O)C1 | -21.3 | 25.5 |
| NCN(Cn1nnc2c(C=O)cccc21)C1CCC(C(=O)O)C1 + C → CC1CCC(N(CN)Cn2nnc3c(C=O)cccc32)C1 + O=CO | 39.4 | 29.4 |
| NCN(Cn1nnc2c(C=O)cccc21)C1CCC(C(=O)O)C1 + ClCl → NCN(Cn1nnc2c(C=O)cccc21)C1CC(Cl)C(C(=O)O)C1 + Cl | -119.0 | -114.9 |
| NCN(Cn1nnc2c(C=O)cccc21)C1CCC(C(=O)O)C1 + ClCl → NCN(Cn1nnc2c(C=O)ccc(Cl)c21)C1CCC(C(=O)O)C1 + Cl | -108.5 | -106.4 |
| NC(=O)N1CCC(Cc2ccccc2)C1 + O[N+](=O)[O-] → NC(=O)N1CCC(Cc2ccc([N+](=O)[O-])cc2)C1 + O | -128.0 | -123.0 |
| NC(=O)N1CCC(Cc2ccccc2)C1 + C → CC1CCN(C(N)=O)C1 + Cc1ccccc1 | 13.8 | -1.5 |
| NC(=O)N1CCC(Cc2ccccc2)C1 + ClCl → NC(=O)N1CCC(Cc2ccccc2Cl)C1 + Cl | -125.4 | -123.7 |
| NC(=O)N1CCC(Cc2ccccc2)C1 + O[N+](=O)[O-] → NC(=O)N1CCC(Cc2cccc([N+](=O)[O-])c2)C1 + O | -127.7 | -122.5 |
| NC(=O)N1CCC(Cc2ccccc2)C1 + O → N + O=C(O)N1CCC(Cc2ccccc2)C1 | -4.4 | -6.1 |
| NC(=O)N1CCC(Cc2ccccc2)C1 + ClCl → NC(=O)N1CCC(Cl)(Cc2ccccc2)C1 + Cl | -132.4 | -127.6 |
| NC(=O)N1CCC(Cc2ccccc2)C1 + ClCl → NC(=O)N1CC(Cl)C(Cc2ccccc2)C1 + Cl | -129.2 | -126.5 |
| NC(=O)N1CCC(Cc2ccccc2)C1 + ClCl → NC(=O)N1CCC(Cc2cccc(Cl)c2)C1 + Cl | -123.5 | -122.2 |